# Computed isomers (isolated molecules, 298.15 K)

## C10H14N2 (±0.01 eV)

isomer: ΔH relative to the lowest isomer listed (eV)
NC/C=C/c1cccc(CN)c1: 0.000
NC/C=C\c1cccc(CN)c1: 0.087

## C8H8F2O2S (±0.02 eV)

O=C(CC(F)F)[C@H](O)c1cccs1: 0.000
CS(=O)(=O)c1cccc(C(F)F)c1: 0.022
CS(=O)(=O)c1ccc(C(F)F)cc1: 0.027
CS(=O)(=O)c1ccccc1C(F)F: 0.063
O=C(Cc1ccco1)SCC(F)F: 0.177

## C10H20N2O2S (±0.011 eV)

CS(=O)(=O)[C@H]1CC[C@@H]2CNCN[C@H]2CC1: 0.000
CS(=O)(=O)[C@H]1CC[C@H]2CNCN[C@H]2CC1: 0.013
CS(=O)(=O)[C@H]1CC[C@@H]2CNCN[C@@H]2CC1: 0.033
CS(=O)(=O)[C@H]1CC[C@H]2CNCN[C@@H]2CC1: 0.107

## C8H15NOS (±0.009 eV)

NC[C@H]1C[C@@H](C=O)CC[C@@H]1S: 0.000
NC[C@H]1C[C@@H](C=O)CC[C@H]1S: 0.007
NC[C@H]1C[C@H](C=O)CC[C@@H]1S: 0.009
NC[C@H]1C[C@H](C=O)CC[C@H]1S: 0.027

## C12H12ClNO2 (±0.011 eV)

O=[N+]([O-])c1ccc([C@H]2C[C@@H]2/C=C/CCl)cc1: 0.000
O=[N+]([O-])c1ccc([C@H]2C[C@H]2/C=C/CCl)cc1: 0.041
O=[N+]([O-])c1ccc([C@H]2C[C@@H]2/C=C\CCl)cc1: 0.047
O=[N+]([O-])c1ccc([C@H]2C[C@H]2/C=C\CCl)cc1: 0.092

## C6H13NO2 (±0.018 eV)

CC[C@H](N)COC(C)=O: 0.000
CC[C@H](N)CC(=O)OC: 0.070